**Computed acidities (isolated molecules, 298.15 K, from a machine-learned potential, ±2 kJ/mol)**

CC(=O)OC(NOc1ccccc1)C(=O)O

ion formed: atom, deprotonation enthalpy (kJ/mol)
CC(=O)OC(NOc1ccccc1)C(=O)[O-]: O, 1360
[CH2-]C(=O)OC(NOc1ccccc1)C(=O)O: C, 1507

CC(C)(C)C(N)C(=O)O

CC(C)(C)C(N)C(=O)[O-]: O, 1420
CC(C)(C)[C-](N)C(=O)O: C, 1547

CC(C)C(N)C(=O)O

CC(C)C(N)C(=O)[O-]: O, 1422
CC(C)[C-](N)C(=O)O: C, 1542

CC(C)NC(C(=O)O)C(F)F

CC(C)NC(C(=O)[O-])C(F)F: O, 1394
CC(C)N[C-](C(=O)O)C(F)F: C, 1461